Reaction enthalpies from bond strengths, computed (isolated molecules, 298.15 K, bond dissociation enthalpies in kJ/mol, ±2 kJ/mol):

COC(=O)c1ccncc1Br + Cl -> COC(=O)c1ccncc1Cl + Br: ΔH 4.4 kJ/mol
  broken: C-Br in COC(=O)c1ccncc1Br 326.8, Cl-H in Cl 431.1
  formed: C-Cl in COC(=O)c1ccncc1Cl 388.8, Br-H in Br 364.7

CC(=O)CC(N)c1ccc(C)cc1 + F -> CC(=O)CF + Cc1ccc(CN)cc1: ΔH 78.9 kJ/mol
  broken: C-C in CC(=O)CC(N)c1ccc(C)cc1 283.0, F-H in F 570.3
  formed: C-F in CC(=O)CF 438.0, C-H in Cc1ccc(CN)cc1 336.4